# Geometry and vibrations of NCc1cccc2cc(CO)[nH]c12, C10H12N2O, computed (isolated molecules, Å, at the energy minimum)

25
C10H12N2O
N 2.331 -0.758 1.444
C 1.349 0.018 2.213
H -1.753 -3.271 -1.247
H -1.231 -2.130 -3.272
H 0.435 -2.451 -2.790
C -0.786 2.868 0.807
H 2.954 -0.128 0.955
H 0.818 -1.586 -0.086
C 0.473 0.836 1.308
C -0.571 -2.267 -2.414
C -0.607 -1.032 -1.584
H 0.499 2.592 2.514
O -0.910 -3.435 -1.676
H 1.802 0.681 2.957
C -0.062 0.302 0.129
C -1.324 2.319 -0.341
N 0.127 -0.937 -0.425
H -1.048 3.876 1.096
C -1.298 0.136 -1.779
C -0.959 1.014 -0.698
H -2.011 2.887 -0.954
C 0.102 2.135 1.617
H -1.964 0.339 -2.600
H 2.903 -1.309 2.070
H 0.731 -0.700 2.756

Frequencies (harmonic, cm-1): 44, 95, 97, 139, 176, 223, 250, 278, 303, 344, 375, 397, 476, 509, 564, 571, 591, 600, 644, 702, 758, 772, 779, 816, 877, 881, 909, 971, 974, 984, 1000, 1034, 1060, 1082, 1090, 1166, 1175, 1186, 1206, 1238, 1266, 1302, 1331, 1349, 1369, 1385, 1422, 1425, 1459, 1478, 1512, 1513, 1537, 1602, 1642, 1654, 1661, 3007, 3040, 3050, 3092, 3170, 3184, 3202, 3245, 3496, 3584, 3623, 3831
Zero-point energy: 131.2 kcal/mol
Entropy at 298.15 K (vibrations below 60 cm^-1 counted as 60): 442.3 J/(mol K)
Rotational constants (GHz): 1.209, 0.631, 0.434